## Tautomeric equilibria (calculated, isolated molecules, 298.15 K, machine-learned potential, ±0.5 kcal/mol)

tautomer A	tautomer B	ΔH (A to B) (kcal/mol)	ΔG (A to B) (kcal/mol)
O=C(O)CC=Cc1cccc(Cl)c1	OC(O)=CC=Cc1cccc(Cl)c1	19.1	18.9
O=C(O)c1cccc(C=CC[N+](=O)[O-])c1	O=C(O)c1cccc(C=CC=[N+]([O-])O)c1	5.0	5.2
O=CCC=Cc1cccc(-c2ccccc2)c1	OC=CC=Cc1cccc(-c2ccccc2)c1	3.4	3.7
O=CCC=Cc1cccc(Br)c1	OC=CC=Cc1cccc(Br)c1	2.8	3.0
O=CCC=Cc1cccc(C(F)(F)F)c1	OC=CC=Cc1cccc(C(F)(F)F)c1	2.8	3.0
O=CCC=Cc1cccc(C=O)c1	O=Cc1cccc(C=CC=CO)c1	2.8	3.1
O=CCC=Cc1cccc(Cl)c1	OC=CC=Cc1cccc(Cl)c1	2.8	3.0
O=CCC=Cc1cccc(O)c1	O=CC=CC=C1C=CC=C(O)C1	21.0	20.8
O=CCC=Cc1cccc(O)c1	O=CC=CC=C1C=CCC(=O)C1	14.3	14.2
O=CCC=Cc1cccc(O)c1	O=CC=CC=C1C=C(O)C=CC1	21.4	21.2
O=CCC=Cc1cccc(O)c1	O=C1C=CCC(C=CC=CO)=C1	16.7	17.0